**Computed isomers of C8H13F (gas phase, 298.15 K, machine-learned potential, ±0.19 kcal/mol)**

isomer: ΔH relative to the lowest isomer listed (kcal/mol)
C=C[C@H]1CCCC[C@@H]1F: 0.1
C=C[C@H]1CCCC[C@H]1F: 0.0